## Conformers, calculated (gas phase, atoms numbered as in the SMILES, hydrogens last, ±0.1 kcal/mol)

### C#CC[C@@H](N)C(=O)NCc1ccc(F)cc1

| conformer | shape | ΔE (kcal/mol) |
| --- | --- | --- |
| 1 | C2-C3-C4-N5 59°; C3-C4-N5-H21 -70°; C3-C4-C6-O7 38°; C4-C6-N8-C9 -174°; C6-N8-C9-C10 90° | 0.00 |
| 2 | C2-C3-C4-N5 59°; C3-C4-N5-H21 -69°; C3-C4-C6-O7 35°; C4-C6-N8-C9 -175°; C6-N8-C9-C10 90° | 0.01 |
| 3 | C2-C3-C4-N5 61°; C3-C4-N5-H21 -45°; C3-C4-C6-O7 76°; C4-C6-N8-C9 -180°; C6-N8-C9-C10 91° | 0.02 |
| 4 | C2-C3-C4-N5 59°; C3-C4-N5-H21 -70°; C3-C4-C6-O7 36°; C4-C6-N8-C9 -173°; C6-N8-C9-C10 86° | 0.05 |
| 5 | C2-C3-C4-N5 59°; C3-C4-N5-H21 -70°; C3-C4-C6-O7 35°; C4-C6-N8-C9 -177°; C6-N8-C9-C10 154° | 1.13 |

### C#CC[C@@H]1COC(=O)[C@@H]1C(C)C

| conformer | shape | ΔE (kcal/mol) |
| --- | --- | --- |
| 1 | C2-C3-C4-C5 -68°; C7-C9-C10-C11 65° | 0.00 |
| 2 | C2-C3-C4-C5 -177°; C7-C9-C10-C11 -48° | 1.26 |
| 3 | C2-C3-C4-C5 -60°; C7-C9-C10-C11 -49° | 1.42 |
| 4 | C2-C3-C4-C5 -63°; C7-C9-C10-C11 -54° | 1.94 |
| 5 | C2-C3-C4-C5 -168°; C7-C9-C10-C11 177° | 2.49 |

### C#CC[C@@H]1COC(=O)[C@H]1C(C)C

| conformer | shape | ΔE (kcal/mol) |
| --- | --- | --- |
| 1 | C2-C3-C4-C5 65°; C7-C9-C10-C11 63° | 0.00 |
| 2 | C2-C3-C4-C5 62°; C7-C9-C10-C11 51° | 0.03 |
| 3 | C2-C3-C4-C5 179°; C7-C9-C10-C11 63° | 0.25 |
| 4 | C2-C3-C4-C5 -58°; C7-C9-C10-C11 -172° | 0.35 |
| 5 | C2-C3-C4-C5 -61°; C7-C9-C10-C11 51° | 0.35 |

### C=CCNC(=O)CC1CCC1

| conformer | shape | ΔE (kcal/mol) |
| --- | --- | --- |
| 1 | C1-C2-C3-N4 121°; C2-C3-N4-C5 87°; C3-N4-C5-O6 8°; N4-C5-C7-C8 108°; C5-C7-C8-C9 -174° | 0.00 |
| 2 | C1-C2-C3-N4 121°; C2-C3-N4-C5 133°; C3-N4-C5-O6 -2°; N4-C5-C7-C8 137°; C5-C7-C8-C9 -176° | 0.08 |
| 3 | C1-C2-C3-N4 -119°; C2-C3-N4-C5 -125°; C3-N4-C5-O6 -1°; N4-C5-C7-C8 121°; C5-C7-C8-C9 -174° | 0.08 |
| 4 | C1-C2-C3-N4 120°; C2-C3-N4-C5 83°; C3-N4-C5-O6 7°; N4-C5-C7-C8 102°; C5-C7-C8-C9 -51° | 0.43 |
| 5 | C1-C2-C3-N4 121°; C2-C3-N4-C5 90°; C3-N4-C5-O6 8°; N4-C5-C7-C8 101°; C5-C7-C8-C9 67° | 0.49 |